# Computed heats of reaction (gas phase, 298.15 K, ±0.6 kcal/mol)

reaction	type	ΔH (kcal/mol)
C#CCC(C)(O)C#N + ClCl → C#CC(Cl)C(C)(O)C#N + Cl	chlorination of a saturated carbon	-24.7
C#CCC(C)(O)C#N → C#CC=C(C)C#N + O	loss of water	5.9
C#CCC(C)(O)C#N + ClCl → C#CCC(O)(C#N)CCl + Cl	chlorination of a saturated carbon	-25.7
C#CCC(C)(O)C#N + C → C#C + CCC(C)(O)C#N	exchange of groups with methane	6.6
C#CCC(C)(O)C#N + C → C#CCC(C)(C)O + C#N	exchange of groups with methane	3.9
C#CCC(C)(O)C#N + [H][H] → C=CCC(C)(O)C#N	hydrogenation of the C#C bond to C=C	-41.5
C#CCC(C)(O)C#N → C#CCC(=C)C#N + O	loss of water	11.0
C#CCC(C)(O)C#N + O → C#CCC(C)(O)C(N)=O	addition of water to the C≡N bond	-23.2